Computed electron affinities of radicals (isolated molecules, 298.15 K, machine-learned potential, ±0.5 kcal/mol)

radical,anion,electron affinity (kcal/mol)
CC1C[C]1S(C)(=O)=O,CC1C[C-]1S(C)(=O)=O,50.4
[CH2]S(=O)(=O)C1CC1C,[CH2-]S(=O)(=O)C1CC1C,50.4